**Bonds broken and formed (calculated, gas phase, 298.15 K, bond dissociation enthalpies in kJ/mol, machine-learned potential, ±3 kJ/mol)**

CC(=O)CC(N)CC(=O)O + bromine (BrBr) → NC(Br)CC(=O)O + CC(=O)CBr: ΔH -20.9 kJ/mol
  broken: C-C in CC(=O)CC(N)CC(=O)O 331.0, Br-Br in bromine (BrBr) 192.5
  formed: C-Br in NC(Br)CC(=O)O 282.8, C-Br in CC(=O)CBr 261.6

C=CCON=O + hydrogen sulfide (S) → C=CCS + O=NO: ΔH -15.6 kJ/mol
  broken: C-O in C=CCON=O 186.9, S-H in hydrogen sulfide (S) 380.5
  formed: C-S in C=CCS 252.7, O-H in O=NO 330.3

CC(=O)Oc1cc2cccc(C(C)C)c2[nH]1 + hydrogen fluoride (F) → CC(C)c1cccc2cc(F)[nH]c12 + acetic acid (CC(=O)O): ΔH 16.4 kJ/mol
  broken: C-O in CC(=O)Oc1cc2cccc(C(C)C)c2[nH]1 444.4, F-H in hydrogen fluoride (F) 570.3
  formed: C-F in CC(C)c1cccc2cc(F)[nH]c12 541.0, O-H in acetic acid (CC(=O)O) 457.3

CC(=O)CNC(=O)c1ccccc1 + chloromethane (CCl) → CNCC(C)=O + O=C(Cl)c1ccccc1: ΔH 65.5 kJ/mol
  broken: N-C in CC(=O)CNC(=O)c1ccccc1 407.9, C-Cl in chloromethane (CCl) 349.7
  formed: N-C in CNCC(C)=O 340.6, C-Cl in O=C(Cl)c1ccccc1 351.5

C=Cc1cc(SC)cc(C(C)=O)c1 + chlorine (ClCl) → hydrogen chloride (Cl) + C=Cc1cc(SC)cc(C(=O)CCl)c1: ΔH -101.0 kJ/mol
  broken: H-C in C=Cc1cc(SC)cc(C(C)=O)c1 404.4, Cl-Cl in chlorine (ClCl) 242.0
  formed: H-Cl in hydrogen chloride (Cl) 431.1, C-Cl in C=Cc1cc(SC)cc(C(=O)CCl)c1 316.3